Distorted molecules, calculated forces (eV/Å, ±0.009) and positions (Å). Atoms in the order of the SMILES, hydrogens last

## C[C@@H](c1ccccc1)c1ccc(N)cc1

Energy above the relaxed shape: 0.64 eV

30
forces, positions
C 0.00 1.54 0.44 1.19 0.35 2.28
C -0.39 -0.34 -1.08 0.57 -0.48 1.22
C 0.23 -0.31 0.24 -0.94 -0.42 1.30
C 2.90 1.23 -1.08 -1.67 0.68 0.86
C -1.82 1.84 -0.31 -3.01 0.74 0.93
C 0.16 -2.38 0.68 -3.73 -0.26 1.50
C 2.07 1.34 -0.36 -3.09 -1.43 1.94
C -1.95 -1.32 0.34 -1.65 -1.46 1.86
C -1.31 -1.87 0.95 1.07 -0.12 -0.19
C 0.82 0.17 -2.01 1.74 1.03 -0.47
C -1.40 -1.96 -0.44 2.17 1.33 -1.78
C 0.50 1.98 3.60 1.83 0.43 -2.88
N -0.04 2.04 0.33 2.20 0.76 -4.14
C -0.47 -1.60 -0.18 1.10 -0.69 -2.55
C 0.63 1.39 -1.25 0.75 -1.01 -1.22
H -0.25 -0.40 0.87 0.84 0.05 3.24
H -0.08 -0.38 -0.21 0.92 1.42 2.21
H 0.73 -0.25 -0.10 2.26 0.33 2.29
H 0.19 0.15 -0.10 0.81 -1.53 1.41
H -0.73 -0.62 0.39 -1.07 1.50 0.39
H 0.44 -0.50 0.13 -3.55 1.63 0.58
H -0.97 0.22 0.00 -4.79 -0.23 1.56
H -0.30 -0.10 0.08 -3.60 -2.28 2.36
H 0.01 0.57 -0.18 -1.16 -2.38 2.21
H 0.26 0.82 0.81 1.99 1.70 0.30
H 0.58 0.78 -0.34 2.66 2.24 -1.95
H 0.04 0.03 0.07 2.96 1.40 -4.24
H 0.23 -2.18 -2.08 2.25 0.02 -4.73
H 0.10 0.47 0.47 0.84 -1.41 -3.34
H -0.18 -0.39 0.32 0.17 -1.89 -1.06

## C[S@@](=O)Cc1ccc(Cl)cc1

Energy above the relaxed shape: 5.76 eV

20
forces, positions
C -0.49 5.52 -0.86 -1.82 -1.04 -1.44
S 7.31 -0.79 -3.45 -0.50 -1.96 -1.68
O -3.02 -2.14 1.38 0.57 -1.05 -2.51
C 0.70 0.41 1.99 0.33 -1.89 -0.13
C 3.45 -5.06 -4.67 0.46 -0.34 0.39
C -3.06 7.23 5.94 -0.31 -0.13 1.38
C 4.26 3.30 -4.15 -0.28 1.26 1.93
C -2.09 -9.12 1.27 0.71 2.31 1.12
Cl 0.55 4.83 1.64 0.95 3.73 1.72
C 0.28 15.13 2.75 1.67 1.67 0.19
C -2.13 -13.43 -3.60 1.45 0.55 -0.18
H -0.78 -1.61 0.55 -1.47 0.04 -1.26
H -1.95 -0.73 2.08 -2.44 -1.52 -0.79
H -0.71 -0.29 -0.98 -2.26 -0.94 -2.40
H -1.09 1.21 -0.39 1.30 -2.49 -0.20
H 0.28 0.88 -0.45 -0.26 -2.51 0.61
H -0.60 -2.48 -0.22 -1.11 -0.49 1.96
H -0.30 -1.04 -0.22 -0.76 1.82 2.74
H -0.54 -1.83 1.59 2.26 2.46 -0.45
H -0.08 0.02 -0.19 2.04 0.08 -0.95

## C=CC(=O)N=[N+]=[N-]

Energy above the relaxed shape: 0.15 eV

10
forces, positions
C 0.47 -1.15 -1.15 -0.24 1.53 1.33
C -0.56 1.72 0.74 -0.51 0.83 0.20
C -1.58 -0.23 -1.67 0.22 -0.38 -0.11
O 1.25 -0.75 0.73 1.06 -0.88 0.57
N 0.62 0.36 1.24 -0.28 -0.98 -1.38
N 1.02 -1.96 -1.28 0.34 -2.04 -1.59
N -1.06 1.88 0.89 0.87 -3.00 -1.94
H -0.38 0.28 0.02 0.56 1.15 1.97
H -0.14 0.26 0.28 -0.74 2.45 1.53
H 0.35 -0.41 0.19 -1.26 1.21 -0.50